## Enthalpies of homolysis, computed (gas phase, 298.15 K, machine-learned potential, ±2 kJ/mol)

### CS(=O)(=O)CNC(=O)CC=O

bond,radicals formed,enthalpy of homolysis (kJ/mol)
N-H,CS(=O)(=O)C[N]C(=O)CC=O + [H],467.3
C-H,[CH2]S(=O)(=O)CNC(=O)CC=O + [H],435.5
C-N,[CH2]S(C)(=O)=O + [NH]C(=O)CC=O,422.1
C-N,CS(=O)(=O)C[NH] + O=[C]CC=O,418.1
C-H,CS(=O)(=O)[CH]NC(=O)CC=O + [H],397.3
C-H,CS(=O)(=O)CNC(=O)C[C]=O + [H],379.5
C-H,CS(=O)(=O)CNC(=O)[CH]C=O + [H],378.0
C-C,CS(=O)(=O)CN[C]=O + [CH2]C=O,344.1
C-C,[CH2]C(=O)NCS(C)(=O)=O + [CH]=O,331.9
C-S,[CH3] + O=CCC(=O)NC[S](=O)=O,300.3
C-S,C[S](=O)=O + [CH2]NC(=O)CC=O,271.4

### CN(C)CCF

bond,radicals formed,enthalpy of homolysis (kJ/mol)
C-F,[CH2]CN(C)C + [F],468.4
C-H,CN(C)C[CH]F + [H],416.5
C-H,[CH2]N(C)CCF + [H],384.9
C-H,CN(C)[CH]CF + [H],374.3
C-C,[CH2]N(C)C + [CH2]F,346.4
C-N,C[N]C + [CH2]CF,331.9
C-N,[CH3] + C[N]CCF,326.1

### COC(=O)C1CC(CO)OC1=O

bond,radicals formed,enthalpy of homolysis (kJ/mol)
O-H,COC(=O)C1CC(C[O])OC1=O + [H],448.5
C-O,C[O] + O=[C]C1CC(CO)OC1=O,426.0
C-H,COC(=O)C1[CH]C(CO)OC1=O + [H],423.6
C-H,[CH2]OC(=O)C1CC(CO)OC1=O + [H],418.6
C-H,COC(=O)C1C[C](CO)OC1=O + [H],409.3
C-O,[CH2]C1CC(C(=O)OC)C(=O)O1 + [OH],403.6
C-H,COC(=O)C1CC([CH]O)OC1=O + [H],403.1
C-H,COC(=O)[C]1CC(CO)OC1=O + [H],387.7
C-O,[CH3] + [O]C(=O)C1CC(CO)OC1=O,376.7
C-C,COC(=O)C1C[CH]OC1=O + [CH2]O,368.3
C-C,CO[C]=O + O=C1[CH]CC(CO)O1,360.2

### CC(=O)Nc1cc(N(C)C)c(NC(C)=O)o1

bond,radicals formed,enthalpy of homolysis (kJ/mol)
C-H,CC(=O)Nc1[c]c(N(C)C)c(NC(C)=O)o1 + [H],504.3
C-N,CC([NH])=O + CC(=O)Nc1o[c]cc1N(C)C,490.6
C-N,CC(=O)Nc1cc(N(C)C)[c]o1 + CC([NH])=O,454.4
C-N,CC(=O)Nc1[c]cc(NC(C)=O)o1 + C[N]C,424.4
C-H,[CH2]C(=O)Nc1oc(NC(C)=O)cc1N(C)C + [H],413.5
C-H,[CH2]C(=O)Nc1cc(N(C)C)c(NC(C)=O)o1 + [H],407.9
C-H,[CH2]N(C)c1cc(NC(C)=O)oc1NC(C)=O + [H],383.8
C-C,CC(=O)Nc1cc(N(C)C)c(N[C]=O)o1 + [CH3],381.2
C-C,[CH3] + CC(=O)Nc1oc(N[C]=O)cc1N(C)C,374.9
N-H,CC(=O)[N]c1cc(N(C)C)c(NC(C)=O)o1 + [H],342.2
N-H,CC(=O)[N]c1oc(NC(C)=O)cc1N(C)C + [H],319.4
C-N,C[C]=O + CC(=O)Nc1oc([NH])cc1N(C)C,291.6
C-N,C[N]c1cc(NC(C)=O)oc1NC(C)=O + [CH3],271.2
C-N,CC(=O)Nc1cc(N(C)C)c([NH])o1 + C[C]=O,265.0

### COC(=S)Cc1ccc(C#N)cc1

bond,radicals formed,enthalpy of homolysis (kJ/mol)
C-C,COC(=S)Cc1cc[c]cc1 + [C]#N,560.4
C-H,COC(=S)Cc1c[c]c(C#N)cc1 + [H],478.7
C-H,COC(=S)Cc1[c]cc(C#N)cc1 + [H],476.8
C-H,[CH2]OC(=S)Cc1ccc(C#N)cc1 + [H],416.9
C-O,C[O] + N#Cc1ccc(C[C]=S)cc1,406.0
C-C,[CH2]C(=S)OC + N#Cc1cc[c]cc1,387.7
C-H,COC(=S)[CH]c1ccc(C#N)cc1 + [H],343.1
C-C,CO[C]=S + [CH2]c1ccc(C#N)cc1,320.7
C-O,[CH3] + N#Cc1ccc(CC([O])=S)cc1,267.2

### Cc1ccc([N+](=O)[O-])cc1

bond,radicals formed,enthalpy of homolysis (kJ/mol)
C-H,Cc1c[c]c([N+](=O)[O-])cc1 + [H],482.7
C-H,Cc1[c]cc([N+](=O)[O-])cc1 + [H],474.1
C-C,[CH3] + O=[N+]([O-])c1cc[c]cc1,436.9
C-H,[CH2]c1ccc([N+](=O)[O-])cc1 + [H],373.6
C-N,Cc1cc[c]cc1 + O=[N+][O-],311.6

### CN(C)CCCCl

bond,radicals formed,enthalpy of homolysis (kJ/mol)
C-H,CN(C)C[CH]CCl + [H],410.1
C-H,CN(C)CC[CH]Cl + [H],409.8
C-H,[CH2]N(C)CCCCl + [H],387.8
C-H,CN(C)[CH]CCCl + [H],384.8
C-C,[CH2]CN(C)C + [CH2]Cl,372.3
C-Cl,[CH2]CCN(C)C + [Cl],358.1
C-C,[CH2]N(C)C + [CH2]CCl,340.8
C-N,C[N]C + [CH2]CCCl,335.1
C-N,[CH3] + C[N]CCCCl,324.5

### CC(=O)C1CC(=O)N(c2ccccc2)C1

bond,radicals formed,enthalpy of homolysis (kJ/mol)
C-H,CC(=O)C1CC(=O)N(c2cc[c]cc2)C1 + [H],474.4
C-H,CC(=O)C1CC(=O)N(c2c[c]ccc2)C1 + [H],471.0
C-H,CC(=O)C1CC(=O)N(c2[c]cccc2)C1 + [H],469.7
C-N,CC(=O)C1C[N]C(=O)C1 + [c]1ccccc1,454.1
C-H,[CH2]C(=O)C1CC(=O)N(c2ccccc2)C1 + [H],402.6
C-H,CC(=O)C1[CH]C(=O)N(c2ccccc2)C1 + [H],395.2
C-H,CC(=O)C1[CH]N(c2ccccc2)C(=O)C1 + [H],388.1
C-H,CC(=O)[C]1CC(=O)N(c2ccccc2)C1 + [H],369.1
C-C,[CH3] + O=[C]C1CC(=O)N(c2ccccc2)C1,359.0
C-C,C[C]=O + O=C1C[CH]CN1c1ccccc1,338.4